# Computed bonds broken and formed (isolated molecules, 298.15 K, bond dissociation enthalpies in kcal/mol, from a machine-learned potential, ±0.6 kcal/mol)

CC(=O)c1ccncc1-c1ccccc1 + hydrogen ([H][H]) -> benzene (c1ccccc1) + CC(=O)c1ccncc1: ΔH -6.0 kcal/mol
  broken: C-C in CC(=O)c1ccncc1-c1ccccc1 114.9, H-H in hydrogen ([H][H]) 104.1
  formed: C-H in benzene (c1ccccc1) 112.6, C-H in CC(=O)c1ccncc1 112.4

CC(=O)c1ccncc1C(C)=O + ammonia (N) -> acetamide (CC(N)=O) + CC(=O)c1ccncc1: ΔH -10.1 kcal/mol
  broken: C-C in CC(=O)c1ccncc1C(C)=O 93.1, N-H in ammonia (N) 107.2
  formed: C-N in acetamide (CC(N)=O) 98.0, C-H in CC(=O)c1ccncc1 112.4

CC(=O)c1ccncc1C(C)C + hydrogen peroxide (OO) -> 2-propanol (CC(C)O) + CC(=O)c1ccncc1O: ΔH -64.2 kcal/mol
  broken: C-C in CC(=O)c1ccncc1C(C)C 97.7, O-O in hydrogen peroxide (OO) 50.1
  formed: C-O in 2-propanol (CC(C)O) 95.4, C-O in CC(=O)c1ccncc1O 116.6

CC(=O)c1ccncc1C(N)=O + hydrogen fluoride (F) -> CC(=O)c1ccncc1F + formamide (NC=O): ΔH 15.6 kcal/mol
  broken: C-C in CC(=O)c1ccncc1C(N)=O 96.2, F-H in hydrogen fluoride (F) 136.3
  formed: C-F in CC(=O)c1ccncc1F 123.1, C-H in formamide (NC=O) 93.8

CC(=O)c1ccncc1Cc1ccccc1 + methane (C) -> toluene (Cc1ccccc1) + CC(=O)c1ccncc1C: ΔH 3.5 kcal/mol
  broken: C-C in CC(=O)c1ccncc1Cc1ccccc1 91.4, C-H in methane (C) 104.7
  formed: C-C in toluene (Cc1ccccc1) 103.0, C-H in CC(=O)c1ccncc1C 89.6

CC(=O)c1ccncc1Cl + water (O) -> CC(=O)c1ccncc1O + hydrogen chloride (Cl): ΔH -8.8 kcal/mol
  broken: C-Cl in CC(=O)c1ccncc1Cl 92.2, O-H in water (O) 118.6
  formed: C-O in CC(=O)c1ccncc1O 116.6, Cl-H in hydrogen chloride (Cl) 103.0

CC(=O)c1ccncc1F + chloromethane (CCl) -> methane (C) + CC(=O)c1ccnc(Cl)c1F: ΔH -4.1 kcal/mol
  broken: H-C in CC(=O)c1ccncc1F 108.2, C-Cl in chloromethane (CCl) 83.6
  formed: H-C in methane (C) 104.7, C-Cl in CC(=O)c1ccnc(Cl)c1F 91.2